Computed interaction energies of CO/C=C/C[SiH3] and hydrogen chloride (Cl), O···Cl (isolated molecules, molecules kept rigid in the shapes that they have in contact, zero with the same shapes far apart, machine-learned potential, ±0.004 eV):

| distance (Å) | energy (eV) |
| --- | --- |
| 2.74 | -0.066 |
| 2.94 | -0.213 |
| 3.14 | -0.244 |
| 3.34 | -0.228 |
| 3.54 | -0.195 |
| 3.84 | -0.144 |
| 4.14 | -0.104 |
| 4.64 | -0.060 |
| 5.14 | -0.037 |
| 6.14 | -0.016 |
| 7.14 | -0.008 |
| 9.14 | -0.003 |